Calculated heats of reaction (isolated molecules, 298.15 K, ±0.8 kcal/mol)

reaction: type; ΔH (kcal/mol); ΔG (kcal/mol)
- COCOC(=O)c1cccc(C#N)c1 + C ⇌ C#N + COCOC(=O)c1cccc(C)c1: exchange of groups with methane; 7.8; 6.9
- COCOC(=O)c1cccc(C#N)c1 + ClCl ⇌ COCOC(=O)c1ccc(Cl)c(C#N)c1 + Cl: chlorination of the aromatic ring; -27.2; -26.3
- COCOC(=O)c1cccc(C#N)c1 + ClCl ⇌ COC(Cl)OC(=O)c1cccc(C#N)c1 + Cl: chlorination of a saturated carbon; -30.8; -30.1
- COCOC(=O)c1cccc(C#N)c1 + O ⇌ COCO + N#Cc1cccc(C(=O)O)c1: hydrolysis of the C(=O)-O bond; 1.3; -0.2
- O=[N+]([O-])C1CC1(F)F + ClCl ⇌ O=[N+]([O-])C1(Cl)CC1(F)F + Cl: chlorination of a saturated carbon; -21.0; -20.3
- O=[N+]([O-])C1CC1(F)F + [H][H] ⇌ O=[N+]([O-])CCC(F)F: opening of the three-membered ring with hydrogen; -46.9; -39.5
- O=[N+]([O-])C1CC1(F)F + [H][H] ⇌ CC(F)(F)C[N+](=O)[O-]: opening of the three-membered ring with hydrogen; -49.9; -42.0
- O=[N+]([O-])C1CC1(F)F + ClCl ⇌ O=[N+]([O-])C1C(Cl)C1(F)F + Cl: chlorination of a saturated carbon; -22.1; -21.7
- CC(=O)CN(C)C(=O)CC#N + CN ⇌ CN=C(C)CN(C)C(=O)CC#N + O: imine formation with methylamine; -0.8; 0.5
- CC(=O)CN(C)C(=O)CC#N + NO ⇌ CC(CN(C)C(=O)CC#N)=NO + O: oxime formation; -10.9; -9.1
- CC(=O)CN(C)C(=O)CC#N + C#N ⇌ CN(CC(C)(O)C#N)C(=O)CC#N: addition of hydrogen cyanide to the carbonyl group; -13.1; -0.3
- CC(=O)CN(C)C(=O)CC#N + ClCl ⇌ CN(CC(=O)CCl)C(=O)CC#N + Cl: chlorination of a saturated carbon; -24.6; -23.8
- COC(=O)CC(=O)N(C)CC(=O)OC + O ⇌ CNCC(=O)OC + COC(=O)CC(=O)O: hydrolysis of the C(=O)-N bond; 5.7; 3.6
- COC(=O)CC(=O)N(C)CC(=O)OC + O ⇌ CO + COC(=O)CC(=O)N(C)CC(=O)O: hydrolysis of the C(=O)-O bond; 4.6; 3.4
- COC(=O)CC(=O)N(C)CC(=O)OC + C ⇌ COC(=O)CN(C)C(C)=O + COC(C)=O: exchange of groups with methane; -0.2; -3.7
- COC(=O)CC(=O)N(C)CC(=O)OC + O ⇌ CO + COC(=O)CN(C)C(=O)CC(=O)O: hydrolysis of the C(=O)-O bond; 2.7; 1.5